Bond dissociation enthalpies of [N-]=[N+]=NC(=O)Cc1ccccc1 (calculated, gas phase, 298.15 K, machine-learned potential, ±0.02 eV)

bond	radicals formed	bond dissociation enthalpy (eV)
C-H	[N-]=[N+]=NC(=O)Cc1[c]cccc1 + hydrogen atom ([H])	4.905
C-H	[N-]=[N+]=NC(=O)Cc1cc[c]cc1 + hydrogen atom ([H])	4.902
C-H	[N-]=[N+]=NC(=O)Cc1c[c]ccc1 + hydrogen atom ([H])	4.891
C-C	[CH2]C(=O)N=[N+]=[N-] + phenyl radical ([c]1ccccc1)	4.225
C-H	[N-]=[N+]=NC(=O)[CH]c1ccccc1 + hydrogen atom ([H])	3.603
C-N	[N]=[N+]=[N-] + O=[C]Cc1ccccc1	3.396
C-C	[N-]=[N+]=N[C]=O + benzyl radical ([CH2]c1ccccc1)	3.348